Computed conformers (isolated molecules, atoms numbered as in the SMILES, hydrogens last, ±0.4 kJ/mol)

**CC(C)[C@H]1[C@H]2OC[C@@H](C)CS[C@]12C#Cc1ccccc1**

| conformer | shape | relative energy (kJ/mol) |
| --- | --- | --- |
| 1 | C1-C2-C4-C5 -153° | 0.00 |
| 2 | C1-C2-C4-C5 8° | 14.66 |
| 3 | C1-C2-C4-C5 6° | 15.27 |
| 4 | C1-C2-C4-C5 -141° | 16.31 |

**CC(C)[C@H]1[C@H]2OC[C@@H](C)CS[C@@]12C#Cc1ccccc1**

| conformer | shape | relative energy (kJ/mol) |
| --- | --- | --- |
| 1 | C1-C2-C4-C5 -153° | 0.00 |
| 2 | C1-C2-C4-C5 76° | 16.92 |
| 3 | C1-C2-C4-C5 -11° | 21.74 |
| 4 | C1-C2-C4-C5 -139° | 22.34 |

**COC(=O)C/C=C/CC(=O)OC**

| conformer | shape | relative energy (kJ/mol) |
| --- | --- | --- |
| 1 | C1-O2-C3-O4 0°; O2-C3-C5-C6 165°; C3-C5-C6-C7 -130°; C6-C7-C8-C9 -130°; C7-C8-C9-O10 -17° | 0.00 |
| 2 | C1-O2-C3-O4 -1°; O2-C3-C5-C6 154°; C3-C5-C6-C7 -129°; C6-C7-C8-C9 -129°; C7-C8-C9-O10 -28° | 0.22 |
| 3 | C1-O2-C3-O4 0°; O2-C3-C5-C6 117°; C3-C5-C6-C7 -124°; C6-C7-C8-C9 128°; C7-C8-C9-O10 19° | 1.28 |
| 4 | C1-O2-C3-O4 1°; O2-C3-C5-C6 -164°; C3-C5-C6-C7 130°; C6-C7-C8-C9 120°; C7-C8-C9-O10 -128° | 2.29 |
| 5 | C1-O2-C3-O4 0°; O2-C3-C5-C6 -49°; C3-C5-C6-C7 -120°; C6-C7-C8-C9 -130°; C7-C8-C9-O10 -14° | 2.35 |

**COC(=O)C/C=C\CC(=O)OC**

| conformer | shape | relative energy (kJ/mol) |
| --- | --- | --- |
| 1 | C1-O2-C3-O4 -6°; O2-C3-C5-C6 -71°; C3-C5-C6-C7 -66°; C6-C7-C8-C9 94°; C7-C8-C9-O10 -1° | 0.00 |
| 2 | C1-O2-C3-O4 -2°; O2-C3-C5-C6 -85°; C3-C5-C6-C7 -80°; C6-C7-C8-C9 128°; C7-C8-C9-O10 7° | 3.68 |
| 3 | C1-O2-C3-O4 1°; O2-C3-C5-C6 180°; C3-C5-C6-C7 -135°; C6-C7-C8-C9 82°; C7-C8-C9-O10 -98° | 3.73 |
| 4 | C1-O2-C3-O4 -1°; O2-C3-C5-C6 -90°; C3-C5-C6-C7 101°; C6-C7-C8-C9 87°; C7-C8-C9-O10 -100° | 4.29 |

**N#C/C(=N/O)[C@]1(OC(F)(F)F)CSC[C@@H]1F**

| conformer | shape | relative energy (kJ/mol) |
| --- | --- | --- |
| 1 | C3-N4-O5-H17 -179°; C2-C3-C6-O7 -65°; C3-C6-O7-C8 -79°; C6-O7-C8-F9 163° | 0.00 |
| 2 | C3-N4-O5-H17 -179°; C2-C3-C6-O7 -132°; C3-C6-O7-C8 70°; C6-O7-C8-F9 80° | 13.83 |
| 3 | C3-N4-O5-H17 -179°; C2-C3-C6-O7 -121°; C3-C6-O7-C8 -146°; C6-O7-C8-F9 65° | 15.84 |

**N#C/C(=N\O)[C@]1(OC(F)(F)F)CSC[C@@H]1F**

| conformer | shape | relative energy (kJ/mol) |
| --- | --- | --- |
| 1 | C3-N4-O5-H17 180°; C2-C3-C6-O7 -50°; C3-C6-O7-C8 -75°; C6-O7-C8-F9 164° | 0.00 |
| 2 | C3-N4-O5-H17 179°; C2-C3-C6-O7 113°; C3-C6-O7-C8 -74°; C6-O7-C8-F9 43° | 5.97 |
| 3 | C3-N4-O5-H17 180°; C2-C3-C6-O7 76°; C3-C6-O7-C8 46°; C6-O7-C8-F9 170° | 6.38 |
| 4 | C3-N4-O5-H17 179°; C2-C3-C6-O7 -40°; C3-C6-O7-C8 -74°; C6-O7-C8-F9 -77° | 10.43 |
| 5 | C3-N4-O5-H17 -180°; C2-C3-C6-O7 -101°; C3-C6-O7-C8 65°; C6-O7-C8-F9 -171° | 10.58 |